Vibrations (computed, gas phase, harmonic):

C=CCNC(=O)c1cccc(N)c1, C10H12N2O

Frequencies (harmonic, cm-1): 22, 41, 57, 99, 144, 175, 225, 278, 284, 292, 360, 391, 429, 448, 484, 510, 542, 561, 616, 657, 691, 700, 758, 794, 810, 894, 897, 915, 940, 942, 983, 999, 1014, 1028, 1063, 1092, 1137, 1157, 1174, 1190, 1260, 1298, 1312, 1326, 1344, 1353, 1380, 1460, 1477, 1492, 1527, 1554, 1637, 1654, 1671, 1693, 1732, 3065, 3123, 3142, 3168, 3175, 3190, 3191, 3205, 3236, 3574, 3645, 3678
Zero-point energy: 540.4 kJ/mol
Entropy at 298.15 K (vibrations below 60 cm^-1 counted as 60): 465.8 J/(mol K)
Rotational constants (GHz): 1.916, 0.362, 0.333

N#Cc1nnn(/C(COCN)=N/c2ccc([C@@H](Cl)OC=O)nc2)n1, C12H11ClN8O3

Frequencies (harmonic, cm-1): 10, 19, 24, 30, 42, 46, 54, 65, 84, 107, 113, 141, 149, 160, 186, 211, 219, 244, 278, 294, 330, 366, 384, 392, 413, 447, 464, 480, 497, 534, 552, 564, 594, 622, 651, 654, 704, 728, 754, 758, 766, 786, 814, 843, 870, 908, 925, 953, 960, 993, 1006, 1008, 1029, 1036, 1044, 1086, 1104, 1141, 1158, 1161, 1168, 1201, 1226, 1256, 1268, 1276, 1285, 1293, 1300, 1329, 1373, 1382, 1389, 1401, 1402, 1413, 1418, 1434, 1509, 1509, 1511, 1527, 1613, 1638, 1674, 1738, 1807, 2311, 3031, 3047, 3079, 3096, 3144, 3162, 3178, 3203, 3218, 3542, 3636
Zero-point energy: 651.6 kJ/mol
Entropy at 298.15 K (vibrations below 60 cm^-1 counted as 60): 668.3 J/(mol K)
Rotational constants (GHz): 0.439, 0.084, 0.074

N#Cc1nnn(/C(COCN)=N\c2ccc([C@@H](Cl)OC=O)nc2)n1, C12H11ClN8O3

Frequencies (harmonic, cm-1): 15, 20, 21, 30, 41, 48, 52, 66, 69, 90, 113, 119, 153, 168, 199, 211, 222, 235, 280, 292, 316, 340, 374, 404, 411, 437, 454, 483, 499, 518, 535, 558, 598, 635, 638, 673, 684, 738, 753, 764, 771, 812, 815, 842, 869, 924, 936, 945, 947, 982, 1010, 1017, 1036, 1039, 1044, 1085, 1120, 1145, 1170, 1172, 1189, 1203, 1223, 1238, 1261, 1262, 1274, 1305, 1317, 1330, 1375, 1381, 1387, 1392, 1398, 1401, 1426, 1439, 1482, 1500, 1518, 1527, 1619, 1637, 1681, 1742, 1799, 2311, 3020, 3045, 3069, 3102, 3117, 3138, 3158, 3197, 3212, 3532, 3621
Zero-point energy: 650.5 kJ/mol
Entropy at 298.15 K (vibrations below 60 cm^-1 counted as 60): 670.9 J/(mol K)
Rotational constants (GHz): 0.389, 0.113, 0.098

CP(C)N1CC[C@@H](C=O)C1, C7H14NOP

Frequencies (harmonic, cm-1): 33, 47, 65, 110, 135, 192, 201, 215, 255, 276, 309, 353, 368, 456, 595, 681, 715, 734, 788, 818, 821, 858, 862, 905, 946, 960, 962, 987, 1023, 1068, 1098, 1130, 1189, 1215, 1233, 1240, 1281, 1310, 1324, 1330, 1343, 1374, 1384, 1418, 1462, 1468, 1476, 1481, 1490, 1521, 1535, 1782, 2915, 2969, 3013, 3025, 3030, 3055, 3074, 3078, 3080, 3110, 3116, 3119, 3133, 3136
Zero-point energy: 536.4 kJ/mol
Entropy at 298.15 K (vibrations below 60 cm^-1 counted as 60): 452.5 J/(mol K)
Rotational constants (GHz): 2.155, 0.702, 0.658